## Proton affinities (calculated, gas phase, 298.15 K, ±2 kJ/mol)

### CC(C)COC(=O)C(O)CN

ion formed	atom	proton affinity (kJ/mol)
CC(C)COC(=O)C(O)C[NH3+]	N	942.5

### CC(C)COC(=O)C(O)F

ion formed	atom	proton affinity (kJ/mol)
CC(C)COC(=[OH+])C(O)F	O	811.9
CC(C)C[OH+]C(=O)C(O)F	O	741.1

### CC(C)COC(=O)C(O)S(C)(=O)=O

ion formed	atom	proton affinity (kJ/mol)
CC(C)COC(=[OH+])C(O)S(C)(=O)=O	O	835.0
CC(C)COC(=O)C(O)S(C)(=O)=[OH+]	O	828.0
CC(C)COC(=O)C([OH2+])S(C)(=O)=O	O	788.7